**Proton affinities (computed, isolated molecules, 298.15 K, ±0.019 eV)**

NCC(=O)CBr:

{"ion_formed": "[NH3+]CC(=O)CBr", "atom": "N", "proton_affinity_ev": 9.293}

NCC(=O)CC1CC1:

{"ion_formed": "[NH3+]CC(=O)CC1CC1", "atom": "N", "proton_affinity_ev": 9.555}

NCC(=O)CCl:

{"ion_formed": "[NH3+]CC(=O)CCl", "atom": "N", "proton_affinity_ev": 9.312}

NCC(=O)CF:

{"ion_formed": "[NH3+]CC(=O)CF", "atom": "N", "proton_affinity_ev": 9.264}

NCC(=O)Cc1ccc(Cl)cc1:

{"ion_formed": "[NH3+]CC(=O)Cc1ccc(Cl)cc1", "atom": "N", "proton_affinity_ev": 9.476}

NCC(=O)Oc1ccccc1:

{"ion_formed": "[NH3+]CC(=O)Oc1ccccc1", "atom": "N", "proton_affinity_ev": 9.367}
{"ion_formed": "NCC(=[OH+])Oc1ccccc1", "atom": "O", "proton_affinity_ev": 9.056}

NCCC(=O)CCl:

{"ion_formed": "[NH3+]CCC(=O)CCl", "atom": "N", "proton_affinity_ev": 9.594}

NCCC(=O)CF:

{"ion_formed": "[NH3+]CCC(=O)CF", "atom": "N", "proton_affinity_ev": 9.630}